Computed reaction thermochemistry (isolated molecules, 298.15 K, machine-learned potential, ±0.5 kcal/mol)

| reaction | type | heat of reaction (kcal/mol) | ΔG (kcal/mol) |
| --- | --- | --- | --- |
| NC(Cl)OB(O)O + Cl (hydrogen chloride) -> NCOB(O)O + ClCl (chlorine) | reverse of the chlorination of a saturated carbon | 31.9 | 31.6 |
| CC(=O)O (acetic acid) + CCOB(O)O -> O=C(O)CCOB(O)O + C (methane) | reverse of the exchange of groups with methane | -1.7 | 1.0 |
| O=[N+]([O-])C(Cl)OB(O)O + Cl (hydrogen chloride) -> O=[N+]([O-])COB(O)O + ClCl (chlorine) | reverse of the chlorination of a saturated carbon | 22.7 | 21.7 |
| NCOB(O)O + 2 O (water) -> O=[N+]([O-])COB(O)O + 3 [H][H] (hydrogen) | reverse of the reduction of the nitro group with hydrogen | 109.0 | 105.6 |
| NCOB(O)O + Br (hydrogen bromide) -> OB(O)OCBr + N (ammonia) | reverse of the exchange of bromine for amino | 1.9 | 1.1 |
| OB(O)OCCl + Br (hydrogen bromide) -> OB(O)OCBr + Cl (hydrogen chloride) | reverse of the exchange of bromine for chlorine | -1.4 | -1.3 |